# Calculated electron affinities of radicals (isolated molecules, 298.15 K, ±0.5 kcal/mol)

| radical | anion | electron affinity (kcal/mol) |
| --- | --- | --- |
| COCC#CCC[O] | COCC#CCC[O-] | 49.5 |
| COCC#CC[NH] | COCC#CC[NH-] | 25.6 |
| CP(C)C#CC[NH] | CP(C)C#CC[NH-] | 25.8 |
| CP(C)CC#CC([NH])=O | CP(C)CC#CC([NH-])=O | 73.5 |
| [CH2]S(=O)(=O)C#CCCl | [CH2-]S(=O)(=O)C#CCCl | 63.9 |